# Electron affinities of radicals (calculated, gas phase, 298.15 K, ±2 kJ/mol)

radical	anion	electron affinity (kJ/mol)
CC(C)(C)COC(=O)[C](N)S	CC(C)(C)COC(=O)[C-](N)S	133
O=C1[CH]CCCN1Cc1ccccc1	O=C1[CH-]CCCN1Cc1ccccc1	146
CC(C)(C)COC(=O)C(N)[S]	CC(C)(C)COC(=O)C(N)[S-]	259